## Electron affinities of radicals, calculated (isolated molecules, 298.15 K, from a machine-learned potential, ±0.6 kcal/mol)

{"radical": "CO[CH]C(=O)N(C)C", "anion": "CO[CH-]C(=O)N(C)C", "electron_affinity_kcal_per_mol": 29.0}
{"radical": "[CH2]C(=O)OC=CCOC(C=C)C(=C)C", "anion": "C=CC(OCC=COC([CH2-])=O)C(=C)C", "electron_affinity_kcal_per_mol": 52.0}
{"radical": "O=C([N]C([N+](=O)[O-])[N+](=O)[O-])c1ccccc1", "anion": "O=C([N-]C([N+](=O)[O-])[N+](=O)[O-])c1ccccc1", "electron_affinity_kcal_per_mol": 103.2}